**Calculated bond dissociation enthalpies (gas phase, 298.15 K, some bonds left out, ±0.5 kcal/mol)**

C=CC(C)(C)CC(C)(C)C:

bond: radicals formed | bond dissociation enthalpy (kcal/mol)
- C-H: [CH]=CC(C)(C)CC(C)(C)C + hydrogen atom, [H] | 110.5
- C-H: C=[C]C(C)(C)CC(C)(C)C + hydrogen atom, [H] | 107.2
- C-H: [CH2]C(C)(C=C)CC(C)(C)C + hydrogen atom, [H] | 102.1
- C-H: [CH2]C(C)(C)CC(C)(C)C=C + hydrogen atom, [H] | 101.6
- C-H: C=CC(C)(C)[CH]C(C)(C)C + hydrogen atom, [H] | 98.0
- C-C: vinyl radical, [CH]=C + C[C](C)CC(C)(C)C | 92.7
- C-C: C=CC(C)(C)C[C](C)C + methyl radical, [CH3] | 82.3
- C-C: [CH2]C(C)(C)C=C + tert-butyl radical, C[C](C)C | 81.9
- C-C: C=C[C](C)CC(C)(C)C + methyl radical, [CH3] | 68.2
- C-C: C=C[C](C)C + [CH2]C(C)(C)C | 67.6

fluoromethylacetylene, C#CCF:

- C-H: [C]#CCF + hydrogen atom, [H] | 133.8
- C-C: [C]#C + [CH2]F | 122.9
- C-F: C#C[CH2] + fluorine atom, [F] | 97.5
- C-H: C#C[CH]F + hydrogen atom, [H] | 89.1

Cn1ccnc1S(C)(=O)=O:

- C-H: Cn1[c]cnc1S(C)(=O)=O + hydrogen atom, [H] | 120.5
- C-H: Cn1c[c]nc1S(C)(=O)=O + hydrogen atom, [H] | 118.0
- C-H: [CH2]S(=O)(=O)c1nccn1C + hydrogen atom, [H] | 104.9
- C-H: [CH2]n1ccnc1S(C)(=O)=O + hydrogen atom, [H] | 96.4
- C-N: methyl radical, [CH3] + CS(=O)(=O)C1=NC=C[N]1 | 85.5
- C-S: Cn1ccnc1[S](=O)=O + methyl radical, [CH3] | 76.3